Distorted molecules: computed positions (Å) and forces (eV/Å, ±0.009); atoms in the order of the SMILES, hydrogens last

N=C(Br)C[C@H]1CO1

Energy above the relaxed shape: 0.197 eV

atom  x (Å)   y (Å)   z (Å)   Fx (eV/Å)  Fy (eV/Å)  Fz (eV/Å)
N1    -1.275  -0.844  -2.156  -0.658     -0.043     0.458
C2    -0.849  -0.791  -0.965  -1.491     -0.959     -1.191
Br3   -2.052  -1.269  0.497   0.182      0.138      0.125
C4    0.535   -0.486  -0.566  -0.130     0.526      0.557
C5    0.549   0.849   0.149   1.562      -1.438     2.734
C6    0.597   0.868   1.665   0.191      0.195      -2.154
O7    1.782   1.076   0.876   -0.512     -0.140     0.081
H8    -2.289  -1.110  -2.236  1.332      0.367      0.237
H9    1.125   -0.428  -1.471  0.220      -0.092     -0.140
H10   0.896   -1.279  0.109   0.022      0.447      -0.295
H11   0.213   1.717   -0.327  -0.621     0.951      -0.875
H12   0.245   1.751   2.153   -0.167     0.298      0.335
H13   0.528   -0.064  2.194   0.071      -0.251     0.126

C=C[C@H](OC/C=C/B(O)O)c1ccc(Cl)cc1

Energy above the relaxed shape: 1.908 eV

atom  x (Å)   y (Å)   z (Å)   Fx (eV/Å)  Fy (eV/Å)  Fz (eV/Å)
C1    -3.094  -0.536  -1.072  -0.780     0.493      -3.333
C2    -2.182  -0.259  -0.220  2.580      0.398      5.110
C3    -0.963  0.603   -0.455  -1.915     0.386      2.241
O4    0.148   -0.130  -0.174  2.171      0.388      1.103
C5    0.477   -1.066  -1.116  -0.160     -3.368     0.237
C6    1.774   -1.809  -0.797  -0.101     3.355      0.138
C7    1.954   -3.096  -0.757  -1.215     -2.657     -0.258
B8    3.323   -3.729  -0.463  2.078      -2.097     0.895
O9    3.556   -5.166  -0.384  3.661      5.231      0.578
O10   4.431   -2.952  -0.159  -7.292     3.476      -1.819
C11   -0.972  1.868   0.475   -0.477     -1.299     -2.627
C12   -2.114  2.737   0.324   1.700      -2.697     -0.319
C13   -2.115  3.853   1.047   1.794      2.444      2.507
C14   -1.008  4.220   1.896   0.467      -2.361     -0.995
Cl15  -1.103  5.648   2.893   0.126      -0.554     -0.427
C16   0.115   3.333   1.937   -0.732     1.584      0.518
C17   0.184   2.154   1.191   -1.646     0.653      0.203
H18   -3.928  -1.103  -0.867  -1.622     -1.235     0.572
H19   -3.029  -0.184  -2.118  0.056      -0.042     0.650
H20   -2.163  -0.630  0.907   -0.472     0.542      -2.438
H21   -1.012  0.856   -1.460  0.273      1.024      -2.158
H22   -0.328  -1.837  -1.137  0.342      0.237      -0.185
H23   0.555   -0.709  -2.114  0.067      0.937      -0.941
H24   2.652   -1.176  -0.630  -0.299     -0.004     -0.011
H25   1.045   -3.731  -0.924  0.881      0.388      0.143
H26   2.797   -5.590  -0.533  -4.386     -2.712     -0.899
H27   5.144   -3.404  -0.005  6.105      -4.003     1.345
H28   -2.939  2.445   -0.326  0.277      0.076      0.266
H29   -2.890  4.546   1.087   -1.471     0.867      -0.330
H30   0.936   3.582   2.574   0.351      0.267      0.305
H31   1.034   1.476   1.229   -0.364     0.281      -0.069

CC(C)(C)[C@H](N)C(=O)NC[C@@H]1CO1

Energy above the relaxed shape: 0.263 eV

atom  x (Å)   y (Å)   z (Å)   Fx (eV/Å)  Fy (eV/Å)  Fz (eV/Å)
C1    -1.709  1.380   0.802   -0.029     0.009      0.016
C2    -1.968  0.050   0.097   -0.003     0.012      -0.024
C3    -2.481  0.311   -1.318  0.022      0.013      0.000
C4    -3.048  -0.721  0.859   0.016      -0.022     0.037
C5    -0.683  -0.816  0.029   0.012      -0.034     0.002
N6    -0.246  -1.218  1.368   0.015      -0.020     0.009
C7    0.454   -0.074  -0.671  0.018      0.053      0.051
O8    0.526   -0.005  -1.889  0.000      -0.014     -0.040
N9    1.351   0.505   0.158   -0.033     -0.031     0.005
C10   2.478   1.250   -0.335  0.059      0.110      0.073
C11   3.743   0.434   -0.414  -0.469     -1.215     0.065
C12   3.654   -1.050  -0.610  5.633      3.049      0.336
O13   3.996   -0.439  0.687   -0.563     -0.270     -0.581
H14   -2.649  1.922   0.918   0.017      -0.011     -0.005
H15   -1.030  2.008   0.226   0.003      0.001      -0.002
H16   -1.279  1.224   1.791   0.004      0.006      0.002
H17   -2.720  -0.624  -1.825  -0.003     -0.006     -0.006
H18   -1.744  0.837   -1.923  -0.014     -0.007     0.008
H19   -3.389  0.913   -1.268  -0.005     0.000      -0.003
H20   -2.823  -0.808  1.924   -0.009     0.005      -0.027
H21   -3.184  -1.722  0.445   0.002      0.006      0.002
H22   -3.998  -0.194  0.777   -0.009     0.004      -0.004
H23   -0.909  -1.669  -0.621  -0.009     0.006      0.003
H24   -1.003  -1.666  1.864   -0.003     0.001      -0.003
H25   0.496   -1.905  1.299   -0.017     0.021      0.002
H26   1.237   0.333   1.144   0.009      0.006      -0.016
H27   2.231   1.620   -1.330  0.003      -0.007     0.001
H28   2.649   2.105   0.320   -0.022     0.037      0.014
H29   4.615   0.985   -0.751  0.002      -0.169     -0.144
H30   2.779   -1.517  -0.691  -3.325     -1.705     -0.157
H31   4.578   -1.493  -1.070  -1.303     0.172      0.384

C#Cc1cccc(/C=C\B(O)O)c1

Energy above the relaxed shape: 1.948 eV

atom  x (Å)   y (Å)   z (Å)   Fx (eV/Å)  Fy (eV/Å)  Fz (eV/Å)
C1    -1.837  3.674   0.090   5.811      -5.030     -0.755
C2    -0.882  2.844   -0.050  -6.422     5.722      0.894
C3    0.113   1.928   -0.129  1.494      -3.478     1.000
C4    1.308   2.191   -0.729  3.151      -2.351     -0.538
C5    2.382   1.158   -0.799  -3.227     3.579      0.773
C6    2.169   -0.015  -0.133  2.923      -1.890     -1.963
C7    0.985   -0.418  0.373   -4.441     2.699      1.423
C8    0.774   -1.744  0.982   -0.836     -1.328     -0.062
C9    -0.295  -2.637  0.843   1.634      6.857      -2.264
B10   -1.568  -2.341  0.005   -0.915     0.502      -3.331
O11   -1.699  -1.484  -1.221  0.334      -1.833     3.282
O12   -2.644  -3.153  0.218   -1.559     0.776      -1.517
C13   -0.055  0.652   0.467   3.911      -1.657     -1.834
H14   -2.603  4.335   0.091   -1.774     1.544      0.080
H15   1.464   3.166   -1.094  0.368      0.872      -0.675
H16   3.284   1.459   -1.277  0.601      -0.215     -0.182
H17   2.948   -0.793  -0.269  -0.329     0.532      0.442
H18   1.645   -2.002  1.598   -0.408     -0.385     -0.181
H19   -0.237  -3.466  1.355   0.229      -4.284     2.621
H20   -0.946  -0.898  -1.224  0.289      0.334      -0.284
H21   -3.369  -2.960  -0.473  1.796      -0.410     1.696
H22   -0.916  0.409   0.940   -2.629     -0.556     1.377